## Enthalpies of homolysis (computed, isolated molecules, 298.15 K, ±0.5 kcal/mol)

### CC(CCC1CC1)N(C)C

| bond | radicals formed | enthalpy of homolysis (kcal/mol) |
| --- | --- | --- |
| C-H | CC(CCC1[CH]C1)N(C)C + hydrogen atom ([H]) | 108.7 |
| C-H | CC(CC[C]1CC1)N(C)C + hydrogen atom ([H]) | 105.8 |
| C-H | [CH2]C(CCC1CC1)N(C)C + hydrogen atom ([H]) | 101.3 |
| C-C | [CH2]CC(C)N(C)C + [CH]1CC1 | 98.0 |
| C-H | CC([CH]CC1CC1)N(C)C + hydrogen atom ([H]) | 98.0 |
| C-H | CC(C[CH]C1CC1)N(C)C + hydrogen atom ([H]) | 96.8 |
| C-H | C[C](CCC1CC1)N(C)C + hydrogen atom ([H]) | 91.4 |
| C-H | [CH2]N(C)C(C)CCC1CC1 + hydrogen atom ([H]) | 90.4 |
| C-C | [CH2]C(C)N(C)C + [CH2]C1CC1 | 86.0 |
| C-C | methyl radical ([CH3]) + CN(C)[CH]CCC1CC1 | 80.6 |
| C-C | C[CH]N(C)C + [CH2]CC1CC1 | 80.1 |
| C-N | C[CH]CCC1CC1 + C[N]C | 77.0 |
| C-N | C[N]C(C)CCC1CC1 + methyl radical ([CH3]) | 76.3 |

### CC(C)C[SiH2][N+](=O)[O-]

| bond | radicals formed | enthalpy of homolysis (kcal/mol) |
| --- | --- | --- |
| C-H | [CH2]C(C)C[SiH2][N+](=O)[O-] + hydrogen atom ([H]) | 101.9 |
| C-H | CC(C)[CH][SiH2][N+](=O)[O-] + hydrogen atom ([H]) | 96.9 |
| C-H | C[C](C)C[SiH2][N+](=O)[O-] + hydrogen atom ([H]) | 94.8 |
| Si-H | CC(C)C[SiH][N+](=O)[O-] + hydrogen atom ([H]) | 92.8 |
| C-Si | [CH2]C(C)C + O=[N+]([O-])[SiH2] | 90.8 |
| C-C | methyl radical ([CH3]) + C[CH]C[SiH2][N+](=O)[O-] | 86.4 |
| C-C | isopropyl radical (C[CH]C) + [CH2][SiH2][N+](=O)[O-] | 85.8 |
| N-Si | CC(C)C[SiH2] + O=[N+][O-] | 68.8 |